Conformers, calculated (gas phase, atoms numbered as in the SMILES, hydrogens last, from a machine-learned potential, ±0.4 kJ/mol):

**CC[C@@H]1CCC[C@@H]1C(=O)N(CO)c1cncnc1[Si](C)(C)C**

{"conformer": "1", "shape": "C1-C2-C3-C4 -65°; C6-C7-C8-O9 -22°; C7-C8-N10-C11 174°; C8-N10-C11-O12 -66°; N10-C11-O12-H38 70°; hydrogen bond O12-H···O9 2.24 Å", "delta_e_kj_per_mol": 0.0}
{"conformer": "2", "shape": "C1-C2-C3-C4 -66°; C6-C7-C8-O9 -24°; C7-C8-N10-C11 175°; C8-N10-C11-O12 65°; N10-C11-O12-H38 -67°; hydrogen bond O12-H···O9 2.12 Å", "delta_e_kj_per_mol": 1.7}
{"conformer": "3", "shape": "C1-C2-C3-C4 -63°; C6-C7-C8-O9 -77°; C7-C8-N10-C11 -175°; C8-N10-C11-O12 68°; N10-C11-O12-H38 -70°; hydrogen bond O12-H···O9 2.26 Å", "delta_e_kj_per_mol": 2.2}
{"conformer": "4", "shape": "C1-C2-C3-C4 53°; C6-C7-C8-O9 -30°; C7-C8-N10-C11 172°; C8-N10-C11-O12 -66°; N10-C11-O12-H38 71°; hydrogen bond O12-H···O9 2.27 Å", "delta_e_kj_per_mol": 7.0}
{"conformer": "5", "shape": "C1-C2-C3-C4 -68°; C6-C7-C8-O9 -35°; C7-C8-N10-C11 -178°; C8-N10-C11-O12 -67°; N10-C11-O12-H38 68°; hydrogen bond O12-H···O9 2.11 Å", "delta_e_kj_per_mol": 7.7}

**CC[C@@H]1CCC[C@H]1C(=O)N(CO)c1cncnc1[Si](C)(C)C**

{"conformer": "1", "shape": "C1-C2-C3-C4 -65°; C6-C7-C8-O9 17°; C7-C8-N10-C11 -174°; C8-N10-C11-O12 67°; N10-C11-O12-H38 -70°; hydrogen bond O12-H···O9 2.26 Å", "delta_e_kj_per_mol": 0.0}
{"conformer": "2", "shape": "C1-C2-C3-C4 -65°; C6-C7-C8-O9 1°; C7-C8-N10-C11 174°; C8-N10-C11-O12 67°; N10-C11-O12-H38 -68°; hydrogen bond O12-H···O9 2.12 Å", "delta_e_kj_per_mol": 5.3}
{"conformer": "3", "shape": "C1-C2-C3-C4 -175°; C6-C7-C8-O9 89°; C7-C8-N10-C11 172°; C8-N10-C11-O12 68°; N10-C11-O12-H38 -69°; hydrogen bond O12-H···O9 2.19 Å", "delta_e_kj_per_mol": 7.6}
{"conformer": "4", "shape": "C1-C2-C3-C4 -64°; C6-C7-C8-O9 108°; C7-C8-N10-C11 3°; C8-N10-C11-O12 95°; N10-C11-O12-H38 81°", "delta_e_kj_per_mol": 20.0}
{"conformer": "5", "shape": "C1-C2-C3-C4 57°; C6-C7-C8-O9 102°; C7-C8-N10-C11 -14°; C8-N10-C11-O12 -75°; N10-C11-O12-H38 -75°", "delta_e_kj_per_mol": 23.8}

**CC[C@@H]1CCC[C@@]2(C(C)(C)C)NCNC[C@H](OC(F)(F)F)[C@@H]2CC1**

{"conformer": "1", "shape": "C1-C2-C3-C4 -73°; C6-C7-C8-C9 -75°; C15-C16-O17-C18 93°; C16-O17-C18-F19 -56°", "delta_e_kj_per_mol": 0.0}
{"conformer": "2", "shape": "C1-C2-C3-C4 -73°; C6-C7-C8-C9 45°; C15-C16-O17-C18 93°; C16-O17-C18-F19 -175°", "delta_e_kj_per_mol": 1.5}
{"conformer": "3", "shape": "C1-C2-C3-C4 56°; C6-C7-C8-C9 45°; C15-C16-O17-C18 92°; C16-O17-C18-F19 -177°", "delta_e_kj_per_mol": 4.4}
{"conformer": "4", "shape": "C1-C2-C3-C4 -164°; C6-C7-C8-C9 -76°; C15-C16-O17-C18 90°; C16-O17-C18-F19 -58°", "delta_e_kj_per_mol": 14.0}

**CC[C@@H]1CCC[C@@]2(C(C)(C)C)NCNC[C@H](OC(F)(F)F)[C@H]2CC1**

{"conformer": "1", "shape": "C1-C2-C3-C4 -57°; C6-C7-C8-C9 -70°; C15-C16-O17-C18 122°; C16-O17-C18-F19 178°; hydrogen bond N12-H···O17 2.28 Å", "delta_e_kj_per_mol": 0.0}
{"conformer": "2", "shape": "C1-C2-C3-C4 -164°; C6-C7-C8-C9 -70°; C15-C16-O17-C18 121°; C16-O17-C18-F19 58°; hydrogen bond N12-H···O17 2.28 Å", "delta_e_kj_per_mol": 0.5}
{"conformer": "3", "shape": "C1-C2-C3-C4 73°; C6-C7-C8-C9 -69°; C15-C16-O17-C18 122°; C16-O17-C18-F19 -63°; hydrogen bond N12-H···O17 2.28 Å", "delta_e_kj_per_mol": 1.8}

**CC[C@@H]1CCC[C@]2(C(C)(C)C)NCNC[C@@H](OC(F)(F)F)[C@@H]2CC1**

{"conformer": "1", "shape": "C1-C2-C3-C4 -69°; C6-C7-C8-C9 -72°; C15-C16-O17-C18 -81°; C16-O17-C18-F19 -159°", "delta_e_kj_per_mol": 0.0}
{"conformer": "2", "shape": "C1-C2-C3-C4 -174°; C6-C7-C8-C9 -71°; C15-C16-O17-C18 -81°; C16-O17-C18-F19 81°", "delta_e_kj_per_mol": 1.4}
{"conformer": "3", "shape": "C1-C2-C3-C4 -59°; C6-C7-C8-C9 -42°; C15-C16-O17-C18 -97°; C16-O17-C18-F19 -64°", "delta_e_kj_per_mol": 1.6}
{"conformer": "4", "shape": "C1-C2-C3-C4 70°; C6-C7-C8-C9 -42°; C15-C16-O17-C18 -97°; C16-O17-C18-F19 -63°", "delta_e_kj_per_mol": 3.4}
{"conformer": "5", "shape": "C1-C2-C3-C4 -171°; C6-C7-C8-C9 -174°; C15-C16-O17-C18 -115°; C16-O17-C18-F19 -179°", "delta_e_kj_per_mol": 4.7}

**CC[C@@H]1CCC[C@@]2(F)CCC[C@@]12C(C)(C)C**

{"conformer": "1", "shape": "C1-C2-C3-C4 -66°; C11-C12-C13-C14 43°; C2 on C3 equatorial; F8 on C7 equatorial; C9 on C7 axial; C11 on C12 equatorial; C13 on C12 axial", "delta_e_kj_per_mol": 0.0}
{"conformer": "2", "shape": "C1-C2-C3-C4 -69°; C11-C12-C13-C14 54°", "delta_e_kj_per_mol": 8.1}
{"conformer": "3", "shape": "C1-C2-C3-C4 -159°; C11-C12-C13-C14 45°; C2 on C3 equatorial; F8 on C7 equatorial; C9 on C7 axial; C11 on C12 equatorial; C13 on C12 axial", "delta_e_kj_per_mol": 9.4}
{"conformer": "4", "shape": "C1-C2-C3-C4 -51°; C11-C12-C13-C14 82°; C2 on C3 axial; F8 on C7 axial; C9 on C7 equatorial; C11 on C12 axial; C13 on C12 equatorial", "delta_e_kj_per_mol": 14.3}
{"conformer": "5", "shape": "C1-C2-C3-C4 42°; C11-C12-C13-C14 167°; C2 on C3 equatorial; F8 on C7 equatorial; C9 on C7 axial; C11 on C12 equatorial; C13 on C12 axial", "delta_e_kj_per_mol": 15.5}